Isomers (computed, isolated molecules, 298.15 K)

C19H25N3O (±0.014 eV):

| isomer | relative enthalpy (eV) |
| --- | --- |
| CCC[C@H](C/C=N/[C@H]1CCC[C@@H]2C[C@@H]21)c1cccc2onnc12 | 0.000 |
| CCC[C@H](C/C=N/[C@@H]1CCC[C@H]2C[C@@H]21)c1cccc2onnc12 | 1.128 |
| CCC[C@H](C/C=N/[C@H]1CCC[C@H]2C[C@@H]21)c1cccc2onnc12 | 1.139 |

C6H8BrClO2S (±0.009 eV):

| isomer | relative enthalpy (eV) |
| --- | --- |
| C=C[C@H]1O[C@@](Br)(OC)[C@]1(S)Cl | 0.000 |
| C=C[C@H]1O[C@@](Br)(OC)[C@@]1(S)Cl | 0.012 |
| C=C[C@H]1O[C@](Br)(OC)[C@]1(S)Cl | 0.035 |
| C=C[C@H]1O[C@](Br)(OC)[C@@]1(S)Cl | 0.048 |

C9H20SSi (±0.009 eV):

| isomer | relative enthalpy (eV) |
| --- | --- |
| CS[C@H]1CC[C@@H]([Si](C)(C)C)C1 | 0.000 |
| CS[C@H]1CC[C@H]([Si](C)(C)C)C1 | 0.008 |

C13H8BrN5O3 (±0.014 eV):

| isomer | relative enthalpy (eV) |
| --- | --- |
| N#CCN(O/C=N\c1ccc(Br)c2cnoc12)c1cnco1 | 0.000 |
| N#CCN(O/C=N/c1ccc(Br)c2cnoc12)c1cnco1 | 0.081 |

C8H16O3 (±0.02 eV):

| isomer | relative enthalpy (eV) |
| --- | --- |
| COC(C=O)(CC(C)C)OC | 0.000 |
| COC(CO)(OC)C1CCC1 | 0.573 |
| C=C(C)C(COC)(OC)OC | 0.811 |
| C=CC(CCOC)(OC)OC | 0.887 |

C11H15N3O2S (±0.012 eV):

| isomer | relative enthalpy (eV) |
| --- | --- |
| CC[C@H]1CCO[C@@H](C(=O)Nc2ccncn2)S1 | 0.000 |
| CC[C@H]1CCO[C@H](C(=O)Nc2ccncn2)S1 | 0.089 |